Calculated proton affinities (gas phase, 298.15 K, ±2 kJ/mol)

**CSc1ccccc1C**

| ion formed | atom | proton affinity (kJ/mol) |
| --- | --- | --- |
| C[SH+]c1ccccc1C | S | 850 |

**CSc1ccccc1C#N**

| ion formed | atom | proton affinity (kJ/mol) |
| --- | --- | --- |
| CSc1ccccc1C#[NH+] | N | 834 |
| C[SH+]c1ccccc1C#N | S | 822 |

**CSc1ccccc1C(C)=O**

| ion formed | atom | proton affinity (kJ/mol) |
| --- | --- | --- |
| CSc1ccccc1C(C)=[OH+] | O | 906 |

**CSc1ccccc1C(F)(F)F**

| ion formed | atom | proton affinity (kJ/mol) |
| --- | --- | --- |
| C[SH+]c1ccccc1C(F)(F)F | S | 831 |

**CSc1ccccc1C(N)=O**

| ion formed | atom | proton affinity (kJ/mol) |
| --- | --- | --- |
| CSc1ccccc1C(N)=[OH+] | O | 920 |

**CSc1ccccc1C1CC1**

| ion formed | atom | proton affinity (kJ/mol) |
| --- | --- | --- |
| C[SH+]c1ccccc1C1CC1 | S | 864 |

**CSc1ccccc1C=O**

| ion formed | atom | proton affinity (kJ/mol) |
| --- | --- | --- |
| CSc1ccccc1C=[OH+] | O | 877 |
| C[SH+]c1ccccc1C=O | S | 867 |

**CSc1ccccc1CN**

| ion formed | atom | proton affinity (kJ/mol) |
| --- | --- | --- |
| CSc1ccccc1C[NH3+] | N | 955 |
| C[SH+]c1ccccc1CN | S | 883 |